Conformers (computed, gas phase, atoms numbered as in the SMILES, hydrogens last, ±0.1 kcal/mol)

CS(=O)(=O)/C(=N/O)[C@H]1CS[C@@H]2COCN[C@@H]2C1

| conformer | shape | ΔE (kcal/mol) |
| --- | --- | --- |
| 1 | C1-S2-C5-N6 -10°; C5-N6-O7-H21 178°; S2-C5-C8-C9 -90°; C5 on C8 equatorial; C12 on C11 equatorial; N15 on C16 axial; S10 on C11 axial; C17 on C16 equatorial | 0.00 |
| 2 | C1-S2-C5-N6 1°; C5-N6-O7-H21 -180°; S2-C5-C8-C9 118°; C5 on C8 equatorial; C12 on C11 equatorial; N15 on C16 axial; S10 on C11 axial; C17 on C16 equatorial | 0.72 |
| 3 | C1-S2-C5-N6 -110°; C5-N6-O7-H21 178°; S2-C5-C8-C9 115°; C5 on C8 equatorial; C12 on C11 equatorial; N15 on C16 axial; S10 on C11 axial; C17 on C16 equatorial | 3.10 |

CS(=O)(=O)/C(=N\O)[C@H]1CS[C@H]2COCN[C@@H]2C1

| conformer | shape | ΔE (kcal/mol) |
| --- | --- | --- |
| 1 | C1-S2-C5-N6 -58°; C5-N6-O7-H21 -177°; S2-C5-C8-C9 -73° | 0.00 |
| 2 | C1-S2-C5-N6 50°; C5-N6-O7-H21 178°; S2-C5-C8-C9 170° | 0.48 |
| 3 | C1-S2-C5-N6 59°; C5-N6-O7-H21 176°; S2-C5-C8-C9 81° | 1.17 |
| 4 | C1-S2-C5-N6 -62°; C5-N6-O7-H21 -177°; S2-C5-C8-C9 158° | 3.51 |
| 5 | C1-S2-C5-N6 -56°; C5-N6-O7-H21 -177°; S2-C5-C8-C9 -75° | 4.05 |

C#CC(=N)CC=C

| conformer | shape | ΔE (kcal/mol) |
| --- | --- | --- |
| 1 | C2-C3-C5-C6 69°; C3-C5-C6-C7 -114° | 0.00 |
| 2 | C2-C3-C5-C6 -60°; C3-C5-C6-C7 -119° | 0.13 |
| 3 | C2-C3-C5-C6 -70°; C3-C5-C6-C7 -13° | 0.71 |
| 4 | C2-C3-C5-C6 -167°; C3-C5-C6-C7 -110° | 0.85 |
| 5 | C2-C3-C5-C6 68°; C3-C5-C6-C7 -116° | 2.00 |

COC(=O)NC(=O)[C@H](C)COc1cnc(Cl)nn1

| conformer | shape | ΔE (kcal/mol) |
| --- | --- | --- |
| 1 | C1-O2-C3-O4 0°; O2-C3-N5-C6 -176°; C3-N5-C6-O7 176°; N5-C6-C8-C9 -78°; C6-C8-C10-O11 -175° | 0.00 |
| 2 | C1-O2-C3-O4 0°; O2-C3-N5-C6 2°; C3-N5-C6-O7 -2°; N5-C6-C8-C9 -108°; C6-C8-C10-O11 -60° | 3.09 |
| 3 | C1-O2-C3-O4 -1°; O2-C3-N5-C6 177°; C3-N5-C6-O7 -1°; N5-C6-C8-C9 -108°; C6-C8-C10-O11 -63° | 3.76 |
| 4 | C1-O2-C3-O4 0°; O2-C3-N5-C6 -180°; C3-N5-C6-O7 -4°; N5-C6-C8-C9 -91°; C6-C8-C10-O11 175° | 4.07 |
| 5 | C1-O2-C3-O4 0°; O2-C3-N5-C6 -178°; C3-N5-C6-O7 0°; N5-C6-C8-C9 78°; C6-C8-C10-O11 73° | 4.67 |

CC#CCc1cccc(CN)c1

| conformer | shape | ΔE (kcal/mol) |
| --- | --- | --- |
| 1 | C3-C4-C5-C6 -174°; C8-C9-C10-N11 96°; C9-C10-N11-H23 -56° | 0.00 |
| 2 | C3-C4-C5-C6 9°; C8-C9-C10-N11 -139°; C9-C10-N11-H23 65° | 0.17 |
| 3 | C3-C4-C5-C6 58°; C8-C9-C10-N11 144°; C9-C10-N11-H23 176° | 0.55 |
| 4 | C3-C4-C5-C6 -80°; C8-C9-C10-N11 92°; C9-C10-N11-H23 -56° | 0.63 |
| 5 | C3-C4-C5-C6 -91°; C8-C9-C10-N11 -89°; C9-C10-N11-H23 -57° | 0.70 |

C=CCCC(=O)O[C@H](C)CC1CCC1

| conformer | shape | ΔE (kcal/mol) |
| --- | --- | --- |
| 1 | C1-C2-C3-C4 -125°; C2-C3-C4-C5 60°; C3-C4-C5-O6 -117°; C4-C5-O7-C8 -179°; C5-O7-C8-C9 -83° | 0.00 |
| 2 | C1-C2-C3-C4 -120°; C2-C3-C4-C5 180°; C3-C4-C5-O6 -7°; C4-C5-O7-C8 178°; C5-O7-C8-C9 -85° | 0.65 |
| 3 | C1-C2-C3-C4 -110°; C2-C3-C4-C5 68°; C3-C4-C5-O6 43°; C4-C5-O7-C8 -179°; C5-O7-C8-C9 -84° | 0.73 |
| 4 | C1-C2-C3-C4 2°; C2-C3-C4-C5 70°; C3-C4-C5-O6 41°; C4-C5-O7-C8 -178°; C5-O7-C8-C9 -154° | 1.01 |
| 5 | C1-C2-C3-C4 3°; C2-C3-C4-C5 65°; C3-C4-C5-O6 -130°; C4-C5-O7-C8 -177°; C5-O7-C8-C9 -155° | 1.05 |